**Computed vibrations (gas phase, harmonic)**

**NCCC(=O)NCc1ccccc1, C10H14N2O**

Frequencies (harmonic, cm-1): 18, 25, 62, 85, 147, 164, 215, 265, 298, 302, 339, 403, 411, 477, 498, 577, 624, 629, 688, 714, 751, 768, 830, 836, 854, 866, 918, 938, 959, 993, 1009, 1017, 1020, 1030, 1050, 1098, 1106, 1111, 1161, 1172, 1199, 1236, 1269, 1276, 1313, 1322, 1338, 1366, 1377, 1391, 1428, 1471, 1482, 1489, 1519, 1532, 1592, 1633, 1654, 1657, 1730, 3015, 3038, 3064, 3081, 3124, 3125, 3166, 3179, 3187, 3195, 3205, 3485, 3500, 3587
Zero-point energy: 145.3 kcal/mol
Entropy at 298.15 K (vibrations below 60 cm^-1 counted as 60): 463.8 J/(mol K)
Rotational constants (GHz): 1.336, 0.450, 0.415

**Nc1cccc(NC(=O)CF)c1, C8H9FN2O**

Frequencies (harmonic, cm-1): 37, 72, 112, 125, 206, 222, 255, 302, 320, 418, 455, 482, 520, 535, 562, 587, 633, 660, 680, 700, 780, 795, 865, 897, 967, 976, 997, 1012, 1038, 1076, 1100, 1138, 1184, 1212, 1263, 1279, 1318, 1352, 1362, 1391, 1491, 1505, 1531, 1594, 1652, 1656, 1673, 1759, 3089, 3151, 3178, 3184, 3204, 3234, 3573, 3618, 3678
Zero-point energy: 103.9 kcal/mol
Entropy at 298.15 K (vibrations below 60 cm^-1 counted as 60): 431.8 J/(mol K)
Rotational constants (GHz): 2.020, 0.506, 0.406

**COCC(=O)Nc1cccc(C(C)(C)C)c1, C13H19NO2**

Frequencies (harmonic, cm-1): 23, 32, 59, 74, 81, 112, 128, 142, 227, 232, 239, 258, 275, 295, 321, 325, 334, 350, 371, 389, 451, 470, 496, 534, 543, 588, 631, 673, 686, 716, 733, 800, 843, 900, 933, 946, 950, 956, 962, 985, 986, 1015, 1024, 1037, 1050, 1054, 1117, 1144, 1163, 1189, 1190, 1234, 1246, 1246, 1253, 1259, 1280, 1314, 1329, 1353, 1395, 1399, 1403, 1430, 1475, 1480, 1487, 1490, 1493, 1501, 1501, 1507, 1513, 1519, 1520, 1526, 1591, 1644, 1656, 1755, 3007, 3014, 3028, 3029, 3034, 3055, 3070, 3103, 3104, 3110, 3112, 3116, 3116, 3150, 3170, 3184, 3201, 3269, 3595
Zero-point energy: 189.1 kcal/mol
Entropy at 298.15 K (vibrations below 60 cm^-1 counted as 60): 546.3 J/(mol K)
Rotational constants (GHz): 1.143, 0.242, 0.209

**Cc1cccc(C#C[C@]23CC[C@H](C(=O)[Si](C)(C)C)[C@@H]2CCN3)c1, C20H27NOSi**

Frequencies (harmonic, cm-1): 13, 27, 29, 32, 44, 54, 84, 95, 105, 112, 116, 127, 138, 150, 158, 166, 192, 203, 209, 216, 222, 236, 279, 287, 326, 330, 376, 384, 404, 445, 464, 481, 525, 529, 561, 569, 577, 602, 631, 661, 679, 682, 700, 704, 705, 711, 730, 765, 774, 785, 796, 829, 845, 860, 866, 870, 881, 905, 912, 919, 935, 936, 969, 990, 993, 999, 1015, 1023, 1040, 1061, 1066, 1078, 1108, 1114, 1163, 1167, 1181, 1186, 1195, 1206, 1224, 1227, 1254, 1262, 1285, 1287, 1289, 1296, 1299, 1304, 1305, 1325, 1341, 1347, 1358, 1363, 1411, 1417, 1433, 1448, 1454, 1457, 1460, 1466, 1469, 1477, 1493, 1496, 1499, 1502, 1509, 1526, 1527, 1628, 1650, 1672, 2279, 3015, 3027, 3030, 3031, 3031, 3032, 3039, 3060, 3075, 3079, 3087, 3103, 3106, 3108, 3110, 3114, 3120, 3126, 3127, 3129, 3133, 3139, 3173, 3187, 3190, 3205, 3535
Zero-point energy: 265.4 kcal/mol
Entropy at 298.15 K (vibrations below 60 cm^-1 counted as 60): 707.0 J/(mol K)
Rotational constants (GHz): 0.304, 0.197, 0.154

**Cc1cccc(C#C[C@]23CC[C@@H](C(=O)[Si](C)(C)C)[C@H]2CCN3)c1, C20H27NOSi**

Frequencies (harmonic, cm-1): 5, 17, 23, 24, 32, 42, 66, 83, 116, 117, 131, 142, 148, 162, 165, 176, 187, 205, 209, 210, 221, 248, 280, 300, 319, 344, 362, 382, 409, 443, 462, 487, 523, 533, 546, 562, 579, 588, 612, 632, 658, 681, 701, 703, 712, 713, 753, 765, 767, 794, 798, 833, 866, 867, 871, 877, 901, 903, 913, 918, 925, 948, 971, 987, 994, 1004, 1015, 1021, 1052, 1065, 1073, 1086, 1101, 1114, 1115, 1136, 1177, 1186, 1188, 1200, 1227, 1240, 1247, 1279, 1284, 1286, 1287, 1294, 1299, 1308, 1311, 1326, 1341, 1344, 1365, 1367, 1378, 1418, 1443, 1451, 1455, 1460, 1461, 1467, 1470, 1478, 1485, 1492, 1497, 1502, 1502, 1523, 1525, 1627, 1651, 1678, 2278, 2973, 2996, 3026, 3029, 3031, 3040, 3049, 3052, 3071, 3096, 3101, 3105, 3107, 3110, 3110, 3112, 3113, 3116, 3121, 3124, 3124, 3130, 3174, 3182, 3192, 3206, 3534
Zero-point energy: 265.2 kcal/mol
Entropy at 298.15 K (vibrations below 60 cm^-1 counted as 60): 708.6 J/(mol K)
Rotational constants (GHz): 0.473, 0.096, 0.089